**Bond dissociation enthalpies (computed, isolated molecules, 298.15 K, some bonds left out, ±0.5 kcal/mol)**

c1ccc(CN2CCOCC2)cc1

bond  radicals formed               bond dissociation enthalpy (kcal/mol)
C-H   [c]1ccc(CN2CCOCC2)cc1 + [H]   112.8
C-H   [c]1ccccc1CN1CCOCC1 + [H]     112.7
C-H   [c]1cccc(CN2CCOCC2)c1 + [H]   112.4
C-H   [CH]1CN(Cc2ccccc2)CCO1 + [H]  97.1
C-C   [c]1ccccc1 + [CH2]N1CCOCC1    95.8
C-H   [CH]1COCCN1Cc1ccccc1 + [H]    93.7
C-H   [CH](c1ccccc1)N1CCOCC1 + [H]  84.9
C-N   [CH2]c1ccccc1 + C1COCC[N]1    69.4

BrC1CCN(Br)C1

bond  radicals formed         bond dissociation enthalpy (kcal/mol)
C-H   BrC1[CH]CN(Br)C1 + [H]  96.9
C-H   Br[C]1CCN(Br)C1 + [H]   96.6
C-Br  [Br] + BrN1C[CH]CC1     68.3
Br-N  BrC1CC[N]C1 + [Br]      44.0

BrC1CCN(C2CC2)C1

bond  radicals formed            bond dissociation enthalpy (kcal/mol)
C-H   BrC1CCN(C2[CH]C2)C1 + [H]  109.5
C-H   BrC1CCN([C]2CC2)C1 + [H]   100.2
C-H   BrC1[CH]CN(C2CC2)C1 + [H]  96.7
C-H   Br[C]1CCN(C2CC2)C1 + [H]   96.4
C-H   BrC1C[CH]N(C2CC2)C1 + [H]  92.5
C-N   BrC1CC[N]C1 + [CH]1CC1     88.0
C-Br  [Br] + [CH]1CCN(C2CC2)C1   68.8

BrC1CCN(Cc2ccccc2)C1

bond  radicals formed                bond dissociation enthalpy (kcal/mol)
C-H   BrC1CCN(Cc2cc[c]cc2)C1 + [H]   112.8
C-H   BrC1CCN(Cc2[c]cccc2)C1 + [H]   112.7
C-H   BrC1CCN(Cc2c[c]ccc2)C1 + [H]   112.6
C-H   BrC1[CH]CN(Cc2ccccc2)C1 + [H]  96.8
C-H   Br[C]1CCN(Cc2ccccc2)C1 + [H]   96.7
C-C   [CH2]N1CCC(Br)C1 + [c]1ccccc1  95.6
C-H   BrC1C[CH]N(Cc2ccccc2)C1 + [H]  91.2
C-H   BrC1CCN([CH]c2ccccc2)C1 + [H]  84.9
C-Br  [Br] + [CH]1CCN(Cc2ccccc2)C1   68.8
C-N   BrC1CC[N]C1 + [CH2]c1ccccc1    66.1

BrC1CCN(c2ccccc2)C1

bond  radicals formed               bond dissociation enthalpy (kcal/mol)
C-H   BrC1CCN(c2cc[c]cc2)C1 + [H]   113.9
C-H   BrC1CCN(c2[c]cccc2)C1 + [H]   112.6
C-H   BrC1CCN(c2c[c]ccc2)C1 + [H]   112.2
C-H   Br[C]1CCN(c2ccccc2)C1 + [H]   97.4
C-H   BrC1[CH]CN(c2ccccc2)C1 + [H]  95.9
C-N   BrC1CC[N]C1 + [c]1ccccc1      95.5
C-H   BrC1C[CH]N(c2ccccc2)C1 + [H]  90.4
C-H   BrC1[CH]N(c2ccccc2)CC1 + [H]  83.1
C-Br  [Br] + [CH]1CCN(c2ccccc2)C1   69.5

BrC1CCNC1

bond  radicals formed     bond dissociation enthalpy (kcal/mol)
C-H   Br[C]1CCNC1 + [H]   97.4
C-H   BrC1[CH]CNC1 + [H]  94.4
N-H   BrC1CC[N]C1 + [H]   92.6
C-H   BrC1C[CH]NC1 + [H]  92.4
C-H   BrC1[CH]NCC1 + [H]  83.3
C-Br  [Br] + [CH]1CCNC1   70.1

BrN1CCC(Cc2ccccc2)C1

bond  radicals formed                bond dissociation enthalpy (kcal/mol)
C-H   BrN1CCC(Cc2cc[c]cc2)C1 + [H]   112.9
C-H   BrN1CCC(Cc2[c]cccc2)C1 + [H]   112.7
C-H   BrN1CCC(Cc2c[c]ccc2)C1 + [H]   112.6
C-C   [CH2]C1CCN(Br)C1 + [c]1ccccc1  103.5
C-H   BrN1C[CH]C(Cc2ccccc2)C1 + [H]  98.2
C-H   BrN1CC[C](Cc2ccccc2)C1 + [H]   96.5
C-H   BrN1CCC([CH]c2ccccc2)C1 + [H]  89.4
C-C   BrN1C[CH]CC1 + [CH2]c1ccccc1   76.0
Br-N  [Br] + c1ccc(CC2CC[N]C2)cc1    45.5

BrN1CCCC1

bond  radicals formed     bond dissociation enthalpy (kcal/mol)
C-H   BrN1C[CH]CC1 + [H]  98.0
Br-N  [Br] + C1CC[N]C1    45.2